# Torsional energies, calculated (isolated molecules, the rest relaxed at each angle, atoms numbered as in the SMILES, hydrogens last, from a machine-learned potential, ±0.1 kcal/mol)

## C#CC[C@@H](Br)CC

C2-C3-C4-Br5 angle (degrees),energy (kcal/mol)
-150,3.2
-120,5.1
-90,2.1
-60,1.0
-30,4.7
0,7.1
30,3.9
60,1.0
90,2.4
120,3.9
150,1.2
180,0.0

## CC(=O)/C=C/C=O

C4-C5-C6-O7 angle (degrees),energy (kcal/mol)
-150,1.2
-120,4.4
-90,6.2
-60,4.1
-30,1.9
0,1.2
30,1.9
60,4.1
90,6.2
120,4.4
150,1.2
180,0.0